Computed bond lengths and angles of CN(C)C/N=C/CCO (isolated molecules, atoms numbered as in the SMILES, hydrogens last)

bond: length (Å)
- C1-N2: 1.452
- N2-C3: 1.453
- N2-C4: 1.439
- C4-N5: 1.464
- N5=C6: 1.269
- C6-C7: 1.497
- C7-C8: 1.519
- C8-O9: 1.413

angle: value (degrees)
- C1-N2-C3: 111.3
- C1-N2-C4: 112.2
- C3-N2-C4: 112.9
- N2-C4-N5: 113.3
- C4-N5-C6: 117.2
- N5-C6-C7: 122.4
- C6-C7-C8: 113.4
- C7-C8-O9: 112.3